## Reaction thermochemistry (calculated, gas phase, 298.15 K, ±3 kJ/mol)

reaction	type	ΔH (kJ/mol)	Gibbs energy of reaction (kJ/mol)	log10 K
CSc1nn[nH]n1 + ClCl → ClCSc1nn[nH]n1 + Cl	chlorination of a saturated carbon	-105	-102	17.9
CSc1nn[nH]n1 + OO → CS(=O)c1nn[nH]n1 + O	oxidation of the sulfur atom with hydrogen peroxide	-183	-177	30.9
Fc1nc(Cl)cs1 + O[N+](=O)[O-] → O=[N+]([O-])c1sc(F)nc1Cl + O	nitration of the aromatic ring with nitric acid	-85	-79	13.9
Fc1nc(Cl)cs1 + ClCl → Fc1nc(Cl)c(Cl)s1 + Cl	chlorination of the aromatic ring	-98	-96	16.8
CC(=O)OCCS(C)=O + ClCl → CC(=O)OC(Cl)CS(C)=O + Cl	chlorination of a saturated carbon	-121	-119	20.9
CC(=O)OCCS(C)=O + O → CC(=O)O + CS(=O)CCO	hydrolysis of the C(=O)-O bond	7	3	-0.4
CC(=O)OCCS(C)=O + C → CCS(C)=O + COC(C)=O	exchange of groups with methane	19	8	-1.4
CC(=O)OCCS(C)=O + ClCl → CC(=O)OCC(Cl)S(C)=O + Cl	chlorination of a saturated carbon	-111	-109	19.1